## Reaction enthalpies from bond strengths (calculated, gas phase, 298.15 K, bond dissociation enthalpies in kJ/mol, from a machine-learned potential, ±1.8 kJ/mol)

Cc1nnc(F)s1 + [H][H] (hydrogen) → F (hydrogen fluoride) + Cc1nncs1
Broken: F-C in Cc1nnc(F)s1 513.4, H-H in [H][H] (hydrogen) 435.4
Formed: F-H in F (hydrogen fluoride) 570.3, C-H in Cc1nncs1 474.6
ΔH = 948.8 - 1044.9 = -96.1 kJ/mol